**Enthalpies of homolysis, computed (gas phase, 298.15 K, some bonds left out, machine-learned potential, ±2 kJ/mol)**

CC(=O)NCCCCCl:

bond: radicals formed; enthalpy of homolysis (kJ/mol)
C-C: [CH2]NC(C)=O + [CH2]CCCl; 355
C-Cl: [CH2]CCCNC(C)=O + [Cl] (chlorine atom); 361
C-C: [CH3] (methyl radical) + O=[C]NCCCCCl; 371
C-C: [CH2]CCNC(C)=O + [CH2]Cl; 376
C-C: [CH2]CNC(C)=O + [CH2]CCl; 381
C-H: CC(=O)N[CH]CCCCl + [H] (hydrogen atom); 387
C-N: CC([NH])=O + [CH2]CCCCl; 406
C-N: C[C]=O (acetyl radical) + [NH]CCCCCl; 406
C-H: CC(=O)NCCC[CH]Cl + [H] (hydrogen atom); 408
C-H: CC(=O)NCC[CH]CCl + [H] (hydrogen atom); 414
C-H: CC(=O)NC[CH]CCCl + [H] (hydrogen atom); 418
C-H: [CH2]C(=O)NCCCCCl + [H] (hydrogen atom); 419
N-H: CC(=O)[N]CCCCCl + [H] (hydrogen atom); 449

CC(=O)NCCCCF:

C-C: [CH2]NC(C)=O + [CH2]CCF; 353
C-C: [CH3] (methyl radical) + O=[C]NCCCCF; 370
C-C: [CH2]CNC(C)=O + [CH2]CF; 385
C-C: [CH2]CCNC(C)=O + [CH2]F; 389
C-H: CC(=O)N[CH]CCCF + [H] (hydrogen atom); 393
C-N: C[C]=O (acetyl radical) + [NH]CCCCF; 405
C-N: CC([NH])=O + [CH2]CCCF; 405
C-H: CC(=O)NCC[CH]CF + [H] (hydrogen atom); 414
C-H: CC(=O)NC[CH]CCF + [H] (hydrogen atom); 417
C-H: CC(=O)NCCC[CH]F + [H] (hydrogen atom); 418
C-H: [CH2]C(=O)NCCCCF + [H] (hydrogen atom); 418
C-F: [CH2]CCCNC(C)=O + [F] (fluorine atom); 478

CC(=O)NCCCCN(C)C:

C-N: C[N]CCCCNC(C)=O + [CH3] (methyl radical); 333
C-N: [CH2]CCCNC(C)=O + C[N]C; 342
C-C: [CH2]CCNC(C)=O + [CH2]N(C)C; 349
C-C: [CH2]NC(C)=O + [CH2]CCN(C)C; 359
C-C: [CH3] (methyl radical) + CN(C)CCCCN[C]=O; 368
C-H: CC(=O)N[CH]CCCN(C)C + [H] (hydrogen atom); 382
C-C: [CH2]CNC(C)=O + [CH2]CN(C)C; 385
C-H: CC(=O)NCCC[CH]N(C)C + [H] (hydrogen atom); 391
C-H: [CH2]N(C)CCCCNC(C)=O + [H] (hydrogen atom); 396
C-H: CC(=O)NCC[CH]CN(C)C + [H] (hydrogen atom); 409
C-N: CC([NH])=O + [CH2]CCCN(C)C; 411
C-N: C[C]=O (acetyl radical) + CN(C)CCCC[NH]; 412
C-H: [CH2]C(=O)NCCCCN(C)C + [H] (hydrogen atom); 415
C-H: CC(=O)NC[CH]CCN(C)C + [H] (hydrogen atom); 415
N-H: CC(=O)[N]CCCCN(C)C + [H] (hydrogen atom); 457